# Bonds broken and formed (computed, isolated molecules, 298.15 K, bond dissociation enthalpies in kJ/mol, ±2 kJ/mol)

CSc1cocc1CO + CCl (chloromethane) -> CCO (ethanol) + CSc1cocc1Cl
Broken: C-C in CSc1cocc1CO 453.0, C-Cl in CCl (chloromethane) 349.7
Formed: C-C in CCO (ethanol) 363.9, C-Cl in CSc1cocc1Cl 425.6
ΔH = 802.7 - 789.5 = 13.2 kJ/mol